Computed vibrations (isolated molecules, harmonic):

**N#C[C@@H]1C[C@H]2CCCCCC[C@]2(Br)C1, C12H18BrN**

Frequencies (harmonic, cm-1): 37, 82, 115, 153, 158, 191, 212, 233, 244, 270, 279, 322, 356, 368, 427, 451, 499, 508, 551, 593, 599, 624, 733, 787, 792, 833, 840, 881, 896, 928, 974, 979, 997, 1018, 1039, 1041, 1076, 1093, 1095, 1126, 1133, 1160, 1169, 1188, 1206, 1211, 1246, 1267, 1287, 1292, 1298, 1311, 1317, 1328, 1351, 1363, 1368, 1377, 1387, 1392, 1395, 1400, 1418, 1486, 1487, 1489, 1494, 1499, 1502, 1506, 1522, 2288, 3014, 3018, 3021, 3024, 3032, 3043, 3044, 3050, 3065, 3068, 3072, 3074, 3078, 3085, 3089, 3110, 3125, 3128
Zero-point energy: 740 kJ/mol
Entropy at 298.15 K (vibrations below 60 cm^-1 counted as 60): 477.6 J/(mol K)
Rotational constants (GHz): 0.609, 0.442, 0.337

**N#C[C@@H]1C[C@@H]2NSC[C@@H]2N1C[C@H](F)c1cnc2nsnc2n1, C12H12FN7S2**

Frequencies (harmonic, cm-1): 25, 32, 42, 49, 74, 104, 140, 143, 166, 184, 219, 230, 256, 258, 308, 337, 345, 387, 400, 441, 464, 486, 494, 542, 556, 558, 568, 606, 614, 648, 661, 694, 695, 734, 771, 775, 828, 831, 839, 866, 893, 898, 916, 941, 954, 961, 977, 988, 1022, 1049, 1066, 1072, 1077, 1091, 1100, 1158, 1176, 1207, 1213, 1236, 1257, 1262, 1278, 1291, 1300, 1311, 1315, 1329, 1337, 1349, 1365, 1378, 1390, 1400, 1406, 1432, 1442, 1490, 1498, 1503, 1514, 1545, 1607, 2292, 2959, 2960, 3007, 3078, 3087, 3095, 3100, 3115, 3135, 3142, 3168, 3471
Zero-point energy: 658 kJ/mol
Entropy at 298.15 K (vibrations below 60 cm^-1 counted as 60): 573.5 J/(mol K)
Rotational constants (GHz): 0.383, 0.227, 0.186

**N#C[C@@H]1C[C@@H]2NSC[C@H]2N1C[C@H](F)c1cnc2nsnc2n1, C12H12FN7S2**

Frequencies (harmonic, cm-1): 14, 15, 25, 38, 73, 98, 123, 139, 161, 179, 205, 216, 229, 259, 317, 325, 370, 397, 410, 434, 448, 481, 494, 544, 551, 557, 562, 604, 606, 636, 650, 657, 700, 716, 720, 789, 815, 834, 841, 873, 894, 896, 918, 930, 950, 962, 979, 992, 1010, 1016, 1034, 1086, 1116, 1123, 1146, 1156, 1187, 1201, 1218, 1226, 1235, 1270, 1284, 1286, 1303, 1320, 1328, 1350, 1355, 1367, 1369, 1372, 1376, 1399, 1404, 1419, 1435, 1487, 1496, 1506, 1514, 1540, 1611, 2277, 2919, 3012, 3055, 3072, 3078, 3088, 3103, 3107, 3140, 3146, 3205, 3467
Zero-point energy: 657 kJ/mol
Entropy at 298.15 K (vibrations below 60 cm^-1 counted as 60): 580.2 J/(mol K)
Rotational constants (GHz): 0.357, 0.179, 0.136

**N#C[C@@H]1C[C@@H]2OCC[C@]2(NC(=O)CNc2ccc(C(=O)O)cc2)N1, C16H18N4O4**

Frequencies (harmonic, cm-1): 14, 19, 37, 60, 65, 77, 86, 94, 116, 129, 149, 163, 189, 213, 231, 258, 299, 303, 316, 343, 371, 395, 420, 428, 463, 473, 501, 511, 521, 545, 560, 594, 600, 612, 631, 660, 663, 677, 688, 715, 740, 780, 783, 790, 822, 832, 837, 860, 869, 881, 902, 964, 972, 979, 994, 999, 1008, 1018, 1030, 1035, 1058, 1096, 1113, 1118, 1137, 1145, 1160, 1175, 1191, 1192, 1224, 1229, 1230, 1251, 1262, 1269, 1292, 1307, 1322, 1340, 1348, 1351, 1363, 1368, 1369, 1376, 1394, 1404, 1442, 1462, 1478, 1479, 1496, 1511, 1536, 1545, 1566, 1631, 1662, 1740, 1794, 2284, 3042, 3042, 3069, 3071, 3078, 3102, 3109, 3110, 3136, 3148, 3174, 3196, 3212, 3219, 3572, 3606, 3623, 3779
Zero-point energy: 887 kJ/mol
Entropy at 298.15 K (vibrations below 60 cm^-1 counted as 60): 637.3 J/(mol K)
Rotational constants (GHz): 0.423, 0.114, 0.104